**Geometry and vibrations of CS(=O)(=O)CSSCc1ccco1, C7H10O3S3, computed (isolated molecules, Å, at the energy minimum)**

23
CS(=O)(=O)CSSCc1ccco1
O -0.616 -1.660 -1.294
H -0.277 -0.056 -3.397
O 0.193 2.596 2.874
H -2.572 2.553 2.154
H -1.089 -3.232 -0.032
C 1.611 -1.730 -1.171
C 0.496 0.705 1.096
C -0.273 -2.675 -0.452
C 0.546 -1.095 -1.726
S 1.118 1.807 -0.195
H 1.405 0.349 -3.001
C -1.902 2.134 1.406
S -0.223 1.563 -1.696
S -0.536 1.495 2.320
H 1.616 -3.479 0.255
H -1.553 2.909 0.730
H -2.386 1.323 0.869
O -1.015 0.445 3.172
H -0.043 -0.138 0.672
C 0.434 0.097 -2.584
H 1.347 0.338 1.672
H 2.645 -1.484 -1.332
C 1.074 -2.766 -0.341

Harmonic vibrations (cm^-1): 28, 44, 50, 72, 77, 129, 150, 198, 210, 226, 290, 315, 329, 362, 371, 447, 509, 528, 608, 622, 678, 713, 720, 757, 759, 764, 827, 859, 873, 886, 901, 956, 969, 982, 1031, 1096, 1133, 1150, 1175, 1185, 1233, 1237, 1274, 1291, 1351, 1378, 1397, 1425, 1451, 1454, 1462, 1545, 1639, 3063, 3064, 3070, 3139, 3154, 3168, 3181, 3260, 3270, 3294
Zero-point energy: 441 kJ/mol
Entropy at 298.15 K (vibrations below 60 cm^-1 counted as 60): 503.3 J/(mol K)
Rotational constants (GHz): 0.842, 0.410, 0.335